Geometry and vibrations of CC[C@@H]1C[C@@H](C(=O)Oc2ncon2)C[C@@H](OC)[C@@H]1F, C12H17FN2O4 (computed, gas phase, Å, at the energy minimum)

Frequencies (harmonic, cm-1): 22, 38, 43, 49, 74, 90, 95, 113, 120, 162, 187, 198, 214, 246, 272, 286, 327, 349, 358, 374, 414, 468, 480, 517, 545, 605, 624, 645, 693, 719, 766, 779, 798, 854, 886, 908, 910, 914, 937, 946, 955, 973, 1004, 1012, 1028, 1042, 1067, 1102, 1113, 1119, 1146, 1148, 1157, 1170, 1183, 1187, 1195, 1224, 1258, 1284, 1300, 1309, 1328, 1339, 1352, 1361, 1370, 1383, 1390, 1401, 1406, 1415, 1423, 1429, 1479, 1480, 1492, 1497, 1506, 1509, 1517, 1517, 1537, 1612, 1837, 3004, 3006, 3026, 3036, 3040, 3040, 3052, 3059, 3070, 3074, 3074, 3112, 3115, 3122, 3128, 3144, 3280
Zero-point energy: 771 kJ/mol
Entropy at 298.15 K (vibrations below 60 cm^-1 counted as 60): 580.4 J/(mol K)
Rotational constants (GHz): 0.703, 0.228, 0.207

36
C12H17FN2O4
H 3.7639 3.1432 0.5314
C 0.0351 -1.9925 0.7265
C -5.2859 1.1028 0.3692
H 2.0631 3.1300 0.0652
C -0.1764 -0.6684 1.4686
H 2.2097 -0.7558 -1.6611
C 1.6708 0.3895 0.0799
H -1.2470 -0.6523 -3.1804
C -1.3282 0.1374 0.9207
C -0.3042 -1.0033 -2.7717
C 2.8293 2.5922 0.6244
H -6.1509 1.7155 0.5540
H 2.5438 2.6063 1.6750
O -2.4675 -0.6444 0.8421
H -0.0756 -1.9899 -3.1842
O -0.4740 -1.0736 -1.3712
O -1.3369 1.2974 0.6403
C 0.5527 -1.7556 -0.6796
C -3.5631 -0.0030 0.3882
H 0.9130 1.1186 1.9621
H 0.7702 -2.5783 1.2778
N -3.9508 -0.1249 -0.8483
C 1.8363 -0.9289 -0.6502
H 0.9350 0.9605 -0.4946
H 3.3798 1.2055 -0.9184
C 1.1055 0.1610 1.4826
H 0.4875 -0.3063 -3.0563
H -0.4692 -0.9037 2.4959
H 3.7152 0.6251 0.6980
O -5.1290 0.6290 -0.8666
N -4.3620 0.7538 1.2002
C 2.9826 1.1705 0.0996
H 1.8488 -0.3689 2.0828
H 0.7654 -2.7135 -1.1688
F 2.8029 -1.7124 -0.0078
H -0.8900 -2.5626 0.6746